## Computed conformers (gas phase, atoms numbered as in the SMILES, hydrogens last, machine-learned potential, ±0.1 kcal/mol)

### CCc1ccc2ccc(C(C)C)nc2c1

conformer	shape	energy above the lowest (kcal/mol)
1	C1-C2-C3-C4 -75°; C8-C9-C10-C11 -121°	0.00
2	C1-C2-C3-C4 74°; C8-C9-C10-C11 -103°	0.06
3	C1-C2-C3-C4 -75°; C8-C9-C10-C11 60°	0.40
4	C1-C2-C3-C4 72°; C8-C9-C10-C11 -61°	0.40
5	C1-C2-C3-C4 -178°; C8-C9-C10-C11 63°	0.81

### C=C(c1ccc(N)cc1)C1CC1

conformer	shape	energy above the lowest (kcal/mol)
1	C1-C2-C3-C4 -168°; C5-C6-N7-H17 157°; C1-C2-C10-C11 -35°	0.00
2	C1-C2-C3-C4 159°; C5-C6-N7-H17 -156°; C1-C2-C10-C11 38°	0.04
3	C1-C2-C3-C4 -103°; C5-C6-N7-H17 156°; C1-C2-C10-C11 150°	0.47

### CS(=O)(=O)c1ccc2nccc([C@@H](O)c3ccno3)c2c1

conformer	shape	energy above the lowest (kcal/mol)
1	C1-S2-C5-C6 81°; C11-C12-C13-O14 -14°; C12-C13-O14-H30 173°; C12-C13-C15-C16 0°	0.00
2	C1-S2-C5-C6 81°; C11-C12-C13-O14 -16°; C12-C13-O14-H30 89°; C12-C13-C15-C16 104°	0.52
3	C1-S2-C5-C6 -77°; C11-C12-C13-O14 -7°; C12-C13-O14-H30 79°; C12-C13-C15-C16 127°	0.73
4	C1-S2-C5-C6 78°; C11-C12-C13-O14 -17°; C12-C13-O14-H30 169°; C12-C13-C15-C16 116°	0.88
5	C1-S2-C5-C6 87°; C11-C12-C13-O14 -118°; C12-C13-O14-H30 70°; C12-C13-C15-C16 104°	1.04